Electron affinities of radicals (computed, gas phase, 298.15 K, machine-learned potential, ±0.5 kcal/mol)

radical: anion, electron affinity (kcal/mol)
NCC[N]C(=O)NCF: NCC[N-]C(=O)NCF, 67.9
NCCNC(=O)[N]CF: NCCNC(=O)[N-]CF, 65.0